Enthalpies of homolysis of C=CCC=N (computed, isolated molecules, 298.15 K, ±1.7 kJ/mol)

bond: radicals formed; enthalpy of homolysis (kJ/mol)
C-C: [CH2]C=C + [CH]=N; 310
C-H: C=C[CH]C=N + [H]; 337
C-C: [CH]=C + [CH2]C=N; 376
N-H: C=CCC=[N] + [H]; 376
C-H: C=CC[C]=N + [H]; 402
C-H: C=[C]CC=N + [H]; 454
C-H: [CH]=CCC=N + [H]; 465